Geometry and vibrations of CN[C@@H]1CC[C@@H](Cl)[C@H]1COC, C8H16ClNO, calculated (gas phase, Å, at the energy minimum)

27
C8H16ClNO
H 1.8495 -1.4351 2.4872
H -0.3949 -2.7043 0.6854
C 0.3985 -2.1472 0.1901
H 1.3539 -2.5130 0.5607
O -0.3110 2.2091 -0.0942
C -1.0131 1.2060 -0.8038
C 0.2496 -0.6324 0.4621
H -1.3665 3.7978 -0.9001
C -0.6265 -1.1582 -1.7441
C -1.0926 3.3703 0.0689
H 0.8260 0.3100 -1.3610
C 1.7067 -0.3615 2.3694
C -0.1142 -0.0038 -0.8941
H 1.4020 0.9595 0.8694
H 0.8707 -0.0630 3.0161
H -0.0932 -3.2742 -1.6477
C 0.2808 -2.3038 -1.3303
H -1.2789 1.5702 -1.8045
H -0.6310 -0.9470 -2.8093
H -1.9414 0.9569 -0.2796
H 1.2517 -2.1372 -1.8022
H -2.0079 3.1538 0.6274
Cl -2.3394 -1.5651 -1.3377
H 2.6109 0.1333 2.7175
N 1.4855 -0.0456 0.9662
H -0.5793 -0.4650 1.1664
H -0.4959 4.0898 0.6217

Harmonic vibrations (cm^-1): 42, 74, 97, 108, 135, 141, 217, 228, 238, 245, 313, 327, 358, 420, 472, 559, 624, 661, 733, 818, 866, 883, 922, 961, 986, 1008, 1029, 1047, 1061, 1127, 1139, 1153, 1162, 1174, 1182, 1198, 1211, 1223, 1246, 1260, 1274, 1291, 1314, 1327, 1339, 1341, 1372, 1402, 1433, 1459, 1481, 1483, 1496, 1497, 1500, 1507, 1513, 1526, 1532, 2945, 2968, 2981, 2999, 3022, 3041, 3048, 3056, 3072, 3078, 3118, 3122, 3123, 3128, 3141, 3515
Zero-point energy: 150.2 kcal/mol
Entropy at 298.15 K (vibrations below 60 cm^-1 counted as 60): 459.7 J/(mol K)
Rotational constants (GHz): 1.005, 0.788, 0.500